Relaxed molecules: calculated positions (nm); atoms in no particular order

atom x y z
C1 -0.1650 0.2928 -0.0883
H2 0.0311 0.3973 -0.2150
H3 -0.0882 -0.1696 0.1011
H4 0.2314 -0.2468 0.2784
H5 0.1273 0.1644 -0.0618
C6 -0.0573 0.1931 -0.0618
H7 -0.1561 0.3748 -0.0167
C8 0.1489 -0.1911 0.2341
C9 0.1139 -0.2469 0.0967
C10 0.0781 -0.3946 0.1059
H11 -0.0101 -0.4091 0.1688
C12 -0.0015 -0.1693 0.0345
H13 -0.2617 0.2448 -0.0742
H14 0.2007 -0.2353 0.0316
H15 0.1599 -0.4516 0.1499
O16 0.0659 0.2405 -0.0807
H17 0.0566 -0.4366 0.0076
H18 -0.1807 0.0299 -0.0103
C19 -0.1557 0.3512 -0.2294
H20 -0.2465 0.4073 -0.2506
H21 0.0633 -0.1992 0.3015
H22 -0.1488 0.2698 -0.3022
C23 0.0309 -0.0268 -0.0028
O24 0.1484 0.0095 -0.0177
H25 -0.0344 -0.2181 -0.0580
H26 0.1782 -0.0865 0.2282
C27 -0.0794 0.0643 -0.0242
O28 -0.0488 0.4421 -0.2444

SMILES: CC(C)CC(=O)/C=C(\O)CCO

---

atom x y z
H1 -0.2349 0.4101 0.1369
C2 0.1932 -0.1424 0.1505
H3 -0.0780 0.1304 0.0111
H4 -0.2603 -0.0316 0.0588
O5 -0.1794 0.3527 0.0826
C6 -0.1781 0.1449 -0.0297
O7 -0.0021 -0.1153 0.0227
C8 -0.2516 0.0116 -0.0415
H9 -0.1669 0.1899 -0.1286
C10 0.4111 -0.0998 0.0560
C11 -0.0594 -0.1371 -0.1002
H12 0.4128 -0.0390 -0.1496
C13 0.3311 -0.1365 0.1640
C14 0.2133 -0.0733 -0.0803
O15 -0.3800 0.0287 -0.0985
H16 0.1673 -0.0463 -0.1743
C17 0.3517 -0.0685 -0.0655
C18 -0.2518 0.2426 0.0573
C19 0.1351 -0.1111 0.0281
C20 -0.1768 -0.0828 -0.1306
H21 -0.2230 -0.1080 -0.2248
H22 0.3764 -0.1611 0.2589
H23 0.5185 -0.0957 0.0666
H24 -0.0054 -0.2042 -0.1657
H25 0.1295 -0.1713 0.2329
H26 -0.4288 0.0853 -0.0377
O27 -0.3637 0.2276 0.1004

SMILES: O=C(O)C[C@@H](O)/C=C\Oc1ccccc1